Proton affinities, computed (gas phase, 298.15 K, machine-learned potential, ±0.6 kcal/mol)

CC(C)(C)N(N)c1nnnn1COC(=O)Oc1[nH]cnc1CO:

{"ion_formed": "CC(C)(C)N(N)c1nnnn1COC(=O)Oc1[nH]c[nH+]c1CO", "atom": "N", "proton_affinity_kcal_per_mol": 230.7}
{"ion_formed": "CC(C)(C)N([NH3+])c1nnnn1COC(=O)Oc1[nH]cnc1CO", "atom": "N", "proton_affinity_kcal_per_mol": 225.7}
{"ion_formed": "CC(C)(C)N(N)c1[nH+]nnn1COC(=O)Oc1[nH]cnc1CO", "atom": "N", "proton_affinity_kcal_per_mol": 224.1}
{"ion_formed": "CC(C)(C)N(N)c1n[nH+]nn1COC(=O)Oc1[nH]cnc1CO", "atom": "N", "proton_affinity_kcal_per_mol": 219.9}
{"ion_formed": "CC(C)(C)N(N)c1nn[nH+]n1COC(=O)Oc1[nH]cnc1CO", "atom": "N", "proton_affinity_kcal_per_mol": 217.4}
{"ion_formed": "CC(C)(C)[NH+](N)c1nnnn1COC(=O)Oc1[nH]cnc1CO", "atom": "N", "proton_affinity_kcal_per_mol": 214.6}

CC(C)(C)N(O)C(=C(C#N)B(O)O)c1nnon1:

{"ion_formed": "CC(C)(C)N(O)C(=C(C#[NH+])B(O)O)c1nnon1", "atom": "N", "proton_affinity_kcal_per_mol": 209.1}
{"ion_formed": "CC(C)(C)[NH+](O)C(=C(C#N)B(O)O)c1nnon1", "atom": "N", "proton_affinity_kcal_per_mol": 208.1}
{"ion_formed": "CC(C)(C)N(O)C(=C(C#N)B(O)O)c1non[nH+]1", "atom": "N", "proton_affinity_kcal_per_mol": 186.5}
{"ion_formed": "CC(C)(C)N(O)C(=C(C#N)B(O)O)c1nno[nH+]1", "atom": "N", "proton_affinity_kcal_per_mol": 182.5}
{"ion_formed": "CC(C)(C)N(O)C(=C(C#N)B(O)O)c1n[nH+]on1", "atom": "N", "proton_affinity_kcal_per_mol": 173.2}

CC(C)(C)N(O)C(Cc1nnn[nH]1)c1sncc1CO:

{"ion_formed": "CC(C)(C)[NH+](O)C(Cc1nnn[nH]1)c1sncc1CO", "atom": "N", "proton_affinity_kcal_per_mol": 228.5}
{"ion_formed": "CC(C)(C)N(O)C(Cc1nnn[nH]1)c1s[nH+]cc1CO", "atom": "N", "proton_affinity_kcal_per_mol": 223.9}
{"ion_formed": "CC(C)(C)N(O)C(Cc1[nH]nn[nH+]1)c1sncc1CO", "atom": "N", "proton_affinity_kcal_per_mol": 221.0}
{"ion_formed": "CC(C)(C)N(O)C(Cc1n[nH+]n[nH]1)c1sncc1CO", "atom": "N", "proton_affinity_kcal_per_mol": 220.5}
{"ion_formed": "CC(C)(C)N(O)C(Cc1nn[nH+][nH]1)c1sncc1CO", "atom": "N", "proton_affinity_kcal_per_mol": 208.6}

CC(C)(C)N(O)C1CCCCCN1:

{"ion_formed": "CC(C)(C)[NH+](O)C1CCCCCN1", "atom": "N", "proton_affinity_kcal_per_mol": 241.2}
{"ion_formed": "CC(C)(C)N(O)C1CCCCC[NH2+]1", "atom": "N", "proton_affinity_kcal_per_mol": 237.4}

CC(C)(C)N1OCC(C#N)C1C(N)=O:

{"ion_formed": "CC(C)(C)[NH+]1OCC(C#N)C1C(N)=O", "atom": "N", "proton_affinity_kcal_per_mol": 222.9}
{"ion_formed": "CC(C)(C)N1OCC(C#N)C1C(N)=[OH+]", "atom": "O", "proton_affinity_kcal_per_mol": 211.4}

CC(C)(C)NC(Cl)C(N)n1ncc([N+](=O)[O-])n1:

{"ion_formed": "CC(C)(C)[NH2+]C(Cl)C(N)n1ncc([N+](=O)[O-])n1", "atom": "N", "proton_affinity_kcal_per_mol": 216.6}
{"ion_formed": "CC(C)(C)NC(Cl)C([NH3+])n1ncc([N+](=O)[O-])n1", "atom": "N", "proton_affinity_kcal_per_mol": 206.6}
{"ion_formed": "CC(C)(C)NC(Cl)C(N)n1ncc([N+](=O)[O-])[nH+]1", "atom": "N", "proton_affinity_kcal_per_mol": 199.7}

CC(C)(C)NC(OC(=O)C1OCCS1)n1nnnc1Cl:

{"ion_formed": "CC(C)(C)[NH2+]C(OC(=O)C1OCCS1)n1nnnc1Cl", "atom": "N", "proton_affinity_kcal_per_mol": 216.7}
{"ion_formed": "CC(C)(C)NC(OC(=O)C1OCCS1)n1n[nH+]nc1Cl", "atom": "N", "proton_affinity_kcal_per_mol": 212.4}
{"ion_formed": "CC(C)(C)NC(OC(=O)C1OCC[SH+]1)n1nnnc1Cl", "atom": "S", "proton_affinity_kcal_per_mol": 204.2}
{"ion_formed": "CC(C)(C)NC(OC(=O)C1[OH+]CCS1)n1nnnc1Cl", "atom": "O", "proton_affinity_kcal_per_mol": 197.2}

CC(C)(C)NC1CCCC1:

{"ion_formed": "CC(C)(C)[NH2+]C1CCCC1", "atom": "N", "proton_affinity_kcal_per_mol": 234.6}

CC(C)(C)NCC1CSC(N)C1:

{"ion_formed": "CC(C)(C)[NH2+]CC1CSC(N)C1", "atom": "N", "proton_affinity_kcal_per_mol": 244.4}
{"ion_formed": "CC(C)(C)NCC1CSC([NH3+])C1", "atom": "N", "proton_affinity_kcal_per_mol": 221.8}

CC(C)(C)NNC1CS1:

{"ion_formed": "CC(C)(C)[NH2+]NC1CS1", "atom": "N", "proton_affinity_kcal_per_mol": 224.3}
{"ion_formed": "CC(C)(C)N[NH2+]C1CS1", "atom": "N", "proton_affinity_kcal_per_mol": 216.6}